## Computed electron affinities of radicals (gas phase, 298.15 K, from a machine-learned potential, ±1.8 kJ/mol)

radical: anion; electron affinity (kJ/mol)
[O]c1cocc1F: [O-]c1cocc1F; 201.2
[O]c1cocc1O: [O-]c1cocc1O; 201.4
[O]c1cocc1Cl: [O-]c1cocc1Cl; 208.1
OCc1cocc1[S]: OCc1cocc1[S-]; 245.6